## Electron affinities of radicals (computed, gas phase, 298.15 K, machine-learned potential, ±2 kJ/mol)

radical: anion, electron affinity (kJ/mol)
COC(=O)C1=CC(N)=N[N]1: COC(=O)c1cc(N)n[n-]1, 263